# Isomers of C17H24FN3O2, calculated (isolated molecules, 298.15 K, ±0.014 eV)

{"isomer": "NC(=O)[C@@]1(C[C@@H](F)c2c[nH]cn2)C[C@H]2CCCC[C@H]2C[C@H]1C=O", "enthalpy_above_the_lowest_of_these_ev": 0.352}
{"isomer": "NC(=O)[C@@]1(C[C@H](F)c2c[nH]cn2)C[C@@H]2CCCC[C@H]2C[C@@H]1C=O", "enthalpy_above_the_lowest_of_these_ev": 0.000}
{"isomer": "NC(=O)[C@@]1(C[C@@H](F)c2c[nH]cn2)C[C@H]2CCCC[C@H]2C[C@@H]1C=O", "enthalpy_above_the_lowest_of_these_ev": 0.352}
{"isomer": "NC(=O)[C@@]1(C[C@@H](F)c2c[nH]cn2)C[C@@H]2CCCC[C@H]2C[C@@H]1C=O", "enthalpy_above_the_lowest_of_these_ev": 0.334}